Bond dissociation enthalpies (calculated, gas phase, 298.15 K, some bonds left out, from a machine-learned potential, ±2 kJ/mol)

**CCc1ncccc1C(=O)OC**

bond,radicals formed,bond dissociation enthalpy (kJ/mol)
C-C,methyl radical ([CH3]) + [CH2]c1ncccc1C(=O)OC,329.9
C-C,ethyl radical ([CH2]C) + COC(=O)c1[c]nccc1,409.0
C-C,CCc1[c]cccn1 + CO[C]=O,439.9
C-O,CCc1ncccc1[C]=O + methoxy radical (C[O]),414.1
C-O,CCc1ncccc1C([O])=O + methyl radical ([CH3]),363.3
C-H,[CH2]Cc1ncccc1C(=O)OC + hydrogen atom ([H]),426.2
C-H,C[CH]c1ncccc1C(=O)OC + hydrogen atom ([H]),367.8
C-H,CCc1n[c]ccc1C(=O)OC + hydrogen atom ([H]),447.1
C-H,CCc1nc[c]cc1C(=O)OC + hydrogen atom ([H]),475.5
C-H,CCc1ncc[c]c1C(=O)OC + hydrogen atom ([H]),471.1
C-H,[CH2]OC(=O)c1cccnc1CC + hydrogen atom ([H]),415.4

**CCc1ncccc1C=O**

bond,radicals formed,bond dissociation enthalpy (kJ/mol)
C-C,methyl radical ([CH3]) + [CH2]c1ncccc1C=O,331.0
C-C,ethyl radical ([CH2]C) + O=Cc1[c]nccc1,408.7
C-C,CCc1[c]cccn1 + formyl radical ([CH]=O),405.2
C-H,[CH2]Cc1ncccc1C=O + hydrogen atom ([H]),425.0
C-H,CCc1n[c]ccc1C=O + hydrogen atom ([H]),448.2
C-H,CCc1nc[c]cc1C=O + hydrogen atom ([H]),475.4
C-H,CCc1ncc[c]c1C=O + hydrogen atom ([H]),472.1
C-H,CCc1ncccc1[C]=O + hydrogen atom ([H]),375.8